**Electron affinities of radicals (calculated, isolated molecules, 298.15 K, machine-learned potential, ±2 kJ/mol)**

| radical | anion | electron affinity (kJ/mol) |
| --- | --- | --- |
| O=CC1=Nc2ccc(C(F)(F)F)cc2[N]1 | O=Cc1nc2ccc(C(F)(F)F)cc2[n-]1 | 396 |
| O=CC1=Nc2ccc(C3CC3)cc2[N]1 | O=Cc1nc2ccc(C3CC3)cc2[n-]1 | 348 |
| [O]c1ccc2nc(C=O)[nH]c2c1 | O=Cc1nc2ccc([O-])cc2[nH]1 | 269 |
| O=CC1=Nc2ccc(O)cc2[N]1 | O=Cc1nc2ccc(O)cc2[n-]1 | 333 |
| O=Cc1nc2ccc([S])cc2[nH]1 | O=Cc1nc2ccc([S-])cc2[nH]1 | 268 |
| O=CC1=Nc2ccc(S)cc2[N]1 | O=Cc1nc2ccc(S)cc2[n-]1 | 352 |